# Heats of reaction (calculated, isolated molecules, 298.15 K, from a machine-learned potential, ±0.6 kcal/mol)

{"reaction": "CSc1ccc(Cl)s1 + ClCl → CSc1sc(Cl)cc1Cl + Cl", "type": "chlorination of the aromatic ring", "reaction_enthalpy_kcal_per_mol": -27.5}
{"reaction": "CSc1ccc(Cl)s1 + ClCl → CSc1cc(Cl)c(Cl)s1 + Cl", "type": "chlorination of the aromatic ring", "reaction_enthalpy_kcal_per_mol": -26.8}
{"reaction": "CSc1ccc(Cl)s1 + O[N+](=O)[O-] → CSc1cc([N+](=O)[O-])c(Cl)s1 + O", "type": "nitration of the aromatic ring with nitric acid", "reaction_enthalpy_kcal_per_mol": -24.2}
{"reaction": "CSc1ccc(Cl)s1 + ClCl → ClCSc1ccc(Cl)s1 + Cl", "type": "chlorination of a saturated carbon", "reaction_enthalpy_kcal_per_mol": -27.0}
{"reaction": "CSc1ccc(Cl)s1 + OO → CS(=O)c1ccc(Cl)s1 + O", "type": "oxidation of the sulfur atom with hydrogen peroxide", "reaction_enthalpy_kcal_per_mol": -48.4}
{"reaction": "CSc1ccc(Cl)s1 + O[N+](=O)[O-] → CSc1sc(Cl)cc1[N+](=O)[O-] + O", "type": "nitration of the aromatic ring with nitric acid", "reaction_enthalpy_kcal_per_mol": -25.7}
{"reaction": "OCCC=CCF + ClCl → OCC(Cl)C=CCF + Cl", "type": "chlorination of a saturated carbon", "reaction_enthalpy_kcal_per_mol": -30.2}
{"reaction": "OCCC=CCF → C=CC=CCF + O", "type": "loss of water", "reaction_enthalpy_kcal_per_mol": 5.5}
{"reaction": "OCCC=CCF + ClCl → OC(Cl)CC=CCF + Cl", "type": "chlorination of a saturated carbon", "reaction_enthalpy_kcal_per_mol": -34.3}
{"reaction": "OCCC=CCF + [H][H] → OCCCCCF", "type": "hydrogenation of the C=C bond", "reaction_enthalpy_kcal_per_mol": -28.2}
{"reaction": "OCCC=CCF + C → CCC=CCF + CO", "type": "exchange of groups with methane", "reaction_enthalpy_kcal_per_mol": 6.5}
{"reaction": "OCCC=CCF + C=CC=C → OCCC1CC=CCC1CF", "type": "Diels-Alder reaction with 1,3-butadiene", "reaction_enthalpy_kcal_per_mol": -38.2}
{"reaction": "OCCC=CCF + BrBr → OCCC(Br)C(Br)CF", "type": "addition of bromine to the C=C bond", "reaction_enthalpy_kcal_per_mol": -29.0}
{"reaction": "OCCC=CCF + O → OCCCC(O)CF", "type": "addition of water to the C=C bond", "reaction_enthalpy_kcal_per_mol": -12.4}
{"reaction": "CCOc1nnno1 + ClCl → ClCCOc1nnno1 + Cl", "type": "chlorination of a saturated carbon", "reaction_enthalpy_kcal_per_mol": -25.4}
{"reaction": "CCOc1nnno1 + C → CC + COc1nnno1", "type": "exchange of groups with methane", "reaction_enthalpy_kcal_per_mol": 6.3}
{"reaction": "CCOc1nnno1 + ClCl → CC(Cl)Oc1nnno1 + Cl", "type": "chlorination of a saturated carbon", "reaction_enthalpy_kcal_per_mol": -28.7}
{"reaction": "NC(=O)c1cncnc1 + C → Cc1cncnc1 + NC=O", "type": "exchange of groups with methane", "reaction_enthalpy_kcal_per_mol": 6.2}
{"reaction": "NC(=O)c1cncnc1 + O[N+](=O)[O-] → NC(=O)c1cnc([N+](=O)[O-])nc1 + O", "type": "nitration of the aromatic ring with nitric acid", "reaction_enthalpy_kcal_per_mol": -23.8}
{"reaction": "NC(=O)c1cncnc1 + ClCl → NC(=O)c1cnc(Cl)nc1 + Cl", "type": "chlorination of the aromatic ring", "reaction_enthalpy_kcal_per_mol": -29.5}
{"reaction": "NC(=O)c1cncnc1 + O → N + O=C(O)c1cncnc1", "type": "hydrolysis of the C(=O)-N bond", "reaction_enthalpy_kcal_per_mol": 0.3}
{"reaction": "NC(=O)c1cncnc1 + O[N+](=O)[O-] → NC(=O)c1cncnc1[N+](=O)[O-] + O", "type": "nitration of the aromatic ring with nitric acid", "reaction_enthalpy_kcal_per_mol": -23.9}
{"reaction": "NC(=O)c1cncnc1 + ClCl → NC(=O)c1cncnc1Cl + Cl", "type": "chlorination of the aromatic ring", "reaction_enthalpy_kcal_per_mol": -29.1}